**Electron affinities of radicals (computed, isolated molecules, 298.15 K, from a machine-learned potential, ±0.02 eV)**

| radical | anion | electron affinity (eV) |
| --- | --- | --- |
| [NH]C1CCCC(C2CC2)C1 | [NH-]C1CCCC(C2CC2)C1 | 0.901 |
| O=C(O)[CH]NC(F)F | O=C(O)[CH-]NC(F)F | 1.677 |
| CC(=O)[CH]OC(=O)NCN(C)C | CC(=O)[CH-]OC(=O)NCN(C)C | 1.911 |
| COC(=O)[CH]C(C)C(F)(F)F | COC(=O)[CH-]C(C)C(F)(F)F | 2.067 |
| O=C(Oc1cccc(CCO)c1)[C]1CCSC1 | O=C(Oc1cccc(CCO)c1)[C-]1CCSC1 | 2.126 |
| [CH2]C(=O)COC(=O)NCN(C)C | [CH2-]C(=O)COC(=O)NCN(C)C | 2.226 |
| [O]CCc1cccc(OC(=O)C2CCSC2)c1 | O=C(Oc1cccc(CC[O-])c1)C1CCSC1 | 2.272 |
| NC(=O)C1CCCC(C(=O)O)[N]1 | NC(=O)C1CCCC(C(=O)O)[N-]1 | 2.466 |
| CC(C)(C)C1=NC(c2ccccc2)=C[N]1 | CC(C)(C)c1nc(-c2ccccc2)c[n-]1 | 2.635 |
| [CH2]C(=O)c1cnc(F)nc1 | [CH2-]C(=O)c1cnc(F)nc1 | 2.637 |
| CC(=O)COC(=O)[N]CN(C)C | CC(=O)COC(=O)[N-]CN(C)C | 3.111 |
| O=C(O)C[N]C(F)F | O=C(O)C[N-]C(F)F | 3.285 |
| Cc1nnc(C(F)(F)[N]c2nccc3ccncc23)o1 | Cc1nnc(C(F)(F)[N-]c2nccc3ccncc23)o1 | 3.505 |
| [NH]C(=O)C1CCCC(C(=O)O)N1 | [NH-]C(=O)C1CCCC(C(=O)O)N1 | 3.517 |
| [O]C(=O)c1ccc(C2CC2)nc1 | O=C([O-])c1ccc(C2CC2)nc1 | 3.766 |
| NC(=O)C1CCCC(C([O])=O)N1 | NC(=O)C1CCCC(C(=O)[O-])N1 | 3.904 |
| [O]C(=O)CNC(F)F | O=C([O-])CNC(F)F | 3.988 |